## Isomers (calculated, gas phase, 298.15 K)

### C12H18O4 (±0.3 kcal/mol)

{"isomer": "O=C(O)[C@H]1[C@H]2CCCC[C@H]2CC[C@H]1C(=O)O", "enthalpy_above_the_lowest_of_these_kcal_per_mol": 3.5}
{"isomer": "O=C(O)[C@H]1[C@@H]2CCCC[C@H]2CC[C@H]1C(=O)O", "enthalpy_above_the_lowest_of_these_kcal_per_mol": 1.0}
{"isomer": "O=C(O)[C@H]1[C@H]2CCCC[C@@H]2CC[C@@H]1C(=O)O", "enthalpy_above_the_lowest_of_these_kcal_per_mol": 0.7}
{"isomer": "O=C(O)[C@H]1[C@H]2CCCC[C@@H]2CC[C@H]1C(=O)O", "enthalpy_above_the_lowest_of_these_kcal_per_mol": 0.0}

### C8H10N2O3 (±0.6 kcal/mol)

{"isomer": "CN(C)c1cc(O)cc([N+](=O)[O-])c1", "enthalpy_above_the_lowest_of_these_kcal_per_mol": 74.6}
{"isomer": "CC(=O)Cc1cc(NC(C)=O)no1", "enthalpy_above_the_lowest_of_these_kcal_per_mol": 25.1}
{"isomer": "CC(=O)Nc1cocc1NC(C)=O", "enthalpy_above_the_lowest_of_these_kcal_per_mol": 0.8}
{"isomer": "CC(=O)Nc1ccc(NC(C)=O)o1", "enthalpy_above_the_lowest_of_these_kcal_per_mol": 0.0}

### C17H17BrN2 (±0.3 kcal/mol)

{"isomer": "Cc1c(/C=N\\c2cccc(Br)c2)ccc2c1C[C@H](N)C2", "enthalpy_above_the_lowest_of_these_kcal_per_mol": 2.5}
{"isomer": "Cc1c(/C=N/c2cccc(Br)c2)ccc2c1C[C@H](N)C2", "enthalpy_above_the_lowest_of_these_kcal_per_mol": 0.0}